**Enthalpies of isomers of C6H11N (calculated, isolated molecules, 298.15 K, ±0.7 kJ/mol)**

| isomer | enthalpy above the lowest of these (kJ/mol) |
| --- | --- |
| C=C[C@H]1C[N@@]1CC | 0 |
| C=C[C@H]1C[N@]1CC | 0 |